Bond strengths of O=Cc1nccc(O)n1, calculated (isolated molecules, 298.15 K, ±0.5 kcal/mol)

{"bond": "C-O", "radicals_formed": "O=Cc1n[c]ccn1 + [OH] (hydroxyl radical)", "bond_dissociation_enthalpy_kcal_per_mol": 117.0}
{"bond": "C-H", "radicals_formed": "O=Cc1nc[c]c(O)n1 + [H] (hydrogen atom)", "bond_dissociation_enthalpy_kcal_per_mol": 116.3}
{"bond": "C-H", "radicals_formed": "O=Cc1n[c]cc(O)n1 + [H] (hydrogen atom)", "bond_dissociation_enthalpy_kcal_per_mol": 108.7}
{"bond": "O-H", "radicals_formed": "[O]c1ccnc(C=O)n1 + [H] (hydrogen atom)", "bond_dissociation_enthalpy_kcal_per_mol": 105.4}
{"bond": "C-H", "radicals_formed": "O=[C]c1nccc(O)n1 + [H] (hydrogen atom)", "bond_dissociation_enthalpy_kcal_per_mol": 92.1}
{"bond": "C-C", "radicals_formed": "[CH]=O (formyl radical) + Oc1ccn[c]n1", "bond_dissociation_enthalpy_kcal_per_mol": 92.0}